# Computed deprotonation enthalpies of CN(C)CCCS (isolated molecules, 298.15 K, ±0.4 kcal/mol)

| ion formed | atom | deprotonation enthalpy (kcal/mol) |
| --- | --- | --- |
| CN(C)CCC[S-] | S | 354.2 |